# Isomers, computed (gas phase, 298.15 K)

## C5H9NO (±0.17 kcal/mol)

isomer: ΔH relative to the lowest isomer listed (kcal/mol)
NC/C=C\CC=O: 1.1
NC/C=C/CC=O: 0.0

## C5H8N2O (±0.4 kcal/mol)

N#C[C@H]1CO[C@H](N)C1: 1.8
[N-]=[N+]=C[C@H]1CCCO1: 40.2
C=CNC(=O)NC=C: 0.0

## C14H21N3O (±0.3 kcal/mol)

c1ccc(O[C@]23CCCCN[C@@H]2CCNC3)nc1: 0.0
c1ccc(O[C@]23CCCCN[C@H]2CCNC3)nc1: 2.0

## C11H12N2O (±0.2 kcal/mol)

NC(=O)/C=C\C=N/Cc1ccccc1: 6.5
NC(=O)/C=C\C=N\Cc1ccccc1: 1.1
NC(=O)/C=C/C=N/Cc1ccccc1: 0.0
NC(=O)/C=C/C=N\Cc1ccccc1: 3.1

## C8H10N2 (±0.2 kcal/mol)

N/N=C/Cc1ccccc1: 0.0
N/N=C\Cc1ccccc1: 0.5

## C9H18N2O4 (±0.2 kcal/mol)

CO[C@H]1C[C@@](NC(C)=O)(N(C)C)OCO1: 1.6
CO[C@H]1C[C@](NC(C)=O)(N(C)C)OCO1: 0.0

## C10H12F2O (±0.2 kcal/mol)

C#C[C@H]1CCCC[C@H]1C(=O)C(F)F: 1.0
C#C[C@H]1CCCC[C@@H]1C(=O)C(F)F: 0.0

## C10H19NO (±0.2 kcal/mol)

C1CC[C@H]2CNCC[C@@H]2COC1: 0.0
C1CC[C@H]2CNCC[C@H]2COC1: 4.8